## Conformers, computed (gas phase, atoms numbered as in the SMILES, hydrogens last, ±0.1 kcal/mol)

### c1ccc([C@@H]2CC[C@H](c3ccncc3)C2)cc1

conformer,shape,ΔE (kcal/mol)
1,C3-C4-C5-C6 59°; C7-C8-C9-C10 119°,0.00
2,C3-C4-C5-C6 56°; C7-C8-C9-C10 -47°,0.06
3,C3-C4-C5-C6 57°; C7-C8-C9-C10 55°,0.58
4,C3-C4-C5-C6 -8°; C7-C8-C9-C10 126°,0.75
5,C3-C4-C5-C6 52°; C7-C8-C9-C10 34°,0.91

### phenylcyclopentane (c1ccc(C2CCCC2)cc1)

conformer,shape,ΔE (kcal/mol)
1,C3-C4-C5-C6 122°,0.00
2,C3-C4-C5-C6 68°,0.24
3,C3-C4-C5-C6 -169°,0.75

### c1ccc(C[C@@H]2CC[C@@H](C3CCC3)C2)cc1

conformer,shape,ΔE (kcal/mol)
1,C3-C4-C5-C6 77°; C4-C5-C6-C7 -178°; C8-C9-C10-C11 -64°,0.00
2,C3-C4-C5-C6 99°; C4-C5-C6-C7 -63°; C8-C9-C10-C11 -66°,0.03
3,C3-C4-C5-C6 -82°; C4-C5-C6-C7 -64°; C8-C9-C10-C11 -65°,0.09
4,C3-C4-C5-C6 79°; C4-C5-C6-C7 -176°; C8-C9-C10-C11 -171°,0.19
5,C3-C4-C5-C6 70°; C4-C5-C6-C7 180°; C8-C9-C10-C11 179°,0.37